Calculated bonds broken and formed (isolated molecules, 298.15 K, bond dissociation enthalpies in kJ/mol, machine-learned potential, ±2 kJ/mol)

CN(C)CCCCCC(C)(C)C + BrBr -> CC(C)(C)CCCBr + CN(C)CCBr
Broken: C-C in CN(C)CCCCCC(C)(C)C 371, Br-Br in BrBr 192
Formed: C-Br in CC(C)(C)CCCBr 299, C-Br in CN(C)CCBr 294
ΔH = 563 - 593 = -30 kJ/mol